**Acidities (calculated, gas phase, 298.15 K, from a machine-learned potential, ±0.6 kcal/mol)**

NC(=O)c1cccnc1-c1ccccc1:

ion formed	atom	deprotonation enthalpy (kcal/mol)
[NH-]C(=O)c1cccnc1-c1ccccc1	N	351.0

Sc1cccc(C2CC2)c1:

ion formed	atom	deprotonation enthalpy (kcal/mol)
[S-]c1cccc(C2CC2)c1	S	339.7

CC(=O)CC=NCCc1ccccc1:

ion formed	atom	deprotonation enthalpy (kcal/mol)
CC(=O)[CH-]C=NCCc1ccccc1	C	344.5
[CH2-]C(=O)CC=NCCc1ccccc1	C	359.7